**Enthalpies of isomers, computed (gas phase, 298.15 K)**

**C7H3N5O (±0.02 eV)**

isomer: enthalpy above the lowest of these (eV)
C(#Cc1nnno1)c1cnccn1: 3.030
N#Cc1cccnc1C(=O)N=[N+]=[N-]: 0.704
N#Cc1cc(C(N)=O)nnc1C#N: 0.002
N#Cc1nc(O)nc2ccnnc12: 0.000

**C11H8N4O3S (±0.04 eV)**

O=S(=O)(C#Cc1c[nH]nn1)c1cccc(/C=N/O)c1: 4.601
O=S(=O)(Nc1ncon1)c1ccc2cnccc2c1: 0.991
O=S(=O)(Nc1cnccn1)c1ccc2ncoc2c1: 0.200
O=S(=O)(Nc1ncncn1)c1cccc2occc12: 0.000

**C14H10N4O3 (±0.013 eV)**

O=C(c1cccc2nnoc12)N(/C=N\O)c1ccccc1: 0.076
O=C(c1cccc2nnoc12)N(/C=N/O)c1ccccc1: 0.000

**C12H16N2O3 (±0.012 eV)**

CO/C(Cc1ccc(N)cc1)=N\COC(C)=O: 0.108
CO/C(Cc1ccc(N)cc1)=N/COC(C)=O: 0.000

**C16H24ClNO3S (±0.014 eV)**

CCO[C@@H](Cc1cc(CO)ccc1Cl)[C@@]1(NO)CCCSC1: 0.056
CCO[C@@H](Cc1cc(CO)ccc1Cl)[C@]1(NO)CCCSC1: 0.000

**C6H11NO2S (±0.009 eV)**

CS(=O)(=O)/C=C\C=C/CN: 0.207
CS(=O)(=O)/C=C\C=C\CN: 0.095
CS(=O)(=O)/C=C/C=C\CN: 0.075
CS(=O)(=O)/C=C/C=C/CN: 0.000